## Isomers of C8H11ClN6O2S, computed (isolated molecules, 298.15 K, from a machine-learned potential, ±0.3 kcal/mol)

| isomer | ΔH relative to the lowest isomer listed (kcal/mol) |
| --- | --- |
| NCN(/C(=N/C1(Cl)COC1)C(N)=O)c1csnn1 | 0.0 |
| NCN(/C(=N\C1(Cl)COC1)C(N)=O)c1csnn1 | 2.0 |